# Geometry, calculated (isolated molecules, Å, at the energy minimum)

## CC(=O)Oc1ccc(N)nn1, C6H7N3O2

Rotational constants (GHz): 3.681, 0.604, 0.555

18
CC(=O)Oc1ccc(N)nn1 C6H7N3O2
C -2.1954 -2.9939 -0.5579
C -1.0941 -2.0937 -0.0947
O -0.1331 -2.4130 0.5465
O -1.3284 -0.8171 -0.5156
C -0.4183 0.1514 -0.1308
C 0.9271 0.0705 -0.5093
C 1.7254 1.1139 -0.1364
C 1.1210 2.1695 0.5751
N 1.8660 3.2331 1.0398
N -0.1693 2.1814 0.8842
N -0.9425 1.1463 0.5339
H -2.2204 -3.0041 -1.6458
H -2.0263 -3.9945 -0.1779
H -3.1508 -2.6090 -0.2096
H 1.3009 -0.7820 -1.0537
H 2.7809 1.1343 -0.3668
H 1.3000 4.0100 1.3392
H 2.6572 3.4970 0.4798

## O=[N+]([O-])c1cc(F)cc(/N=C\[C@H]2CCCCCN2)c1, C13H16FN3O2

Rotational constants (GHz): 0.587, 0.201, 0.168

35
O=[N+]([O-])c1cc(F)cc(/N=C\[C@H]2CCCCCN2)c1 C13H16FN3O2
O 2.3471 -2.9018 2.5524
N 3.1283 -1.9681 2.6553
O 4.3295 -2.0787 2.8460
C 2.5816 -0.6075 2.5360
C 3.4633 0.4588 2.5983
C 2.9061 1.7186 2.4782
F 3.7164 2.7820 2.5338
C 1.5510 1.9315 2.3063
C 0.7004 0.8284 2.2287
N -0.6868 1.0342 2.1074
C -1.2580 0.8159 0.9892
C -0.6295 0.4318 -0.3275
C -0.9068 -1.0445 -0.6210
C -0.6575 -1.4613 -2.0721
C -1.8828 -1.2710 -2.9639
C -2.2706 0.1770 -3.2365
C -2.4004 1.0460 -1.9911
N -1.0907 1.3110 -1.3966
C 1.2167 -0.4601 2.3580
H 4.5214 0.3133 2.7380
H 1.1626 2.9363 2.2330
H -2.3373 0.9676 0.9641
H 0.4520 0.5651 -0.2505
H -1.9386 -1.2895 -0.3528
H -0.2738 -1.6251 0.0515
H 0.1967 -0.9135 -2.4754
H -0.3903 -2.5188 -2.0815
H -1.7116 -1.7698 -3.9195
H -2.7260 -1.7876 -2.4947
H -3.2188 0.1914 -3.7793
H -1.5209 0.6436 -3.8781
H -2.8291 2.0061 -2.2775
H -3.1040 0.5900 -1.2830
H -1.0144 2.2742 -1.1051
H 0.5747 -1.3256 2.3301